Conformers of CC(C)(C)[C@H]1C[C@H]2CCCC[C@]2([C@@H](O)c2ccccc2)C1, calculated (gas phase, atoms numbered as in the SMILES, hydrogens last, from a machine-learned potential, ±0.004 eV)

conformer	shape	energy above the lowest (eV)
1	C1-C2-C5-C6 -64°; C11-C12-C13-O14 173°; C12-C13-O14-H44 175°; C12-C13-C15-C16 -92°; C6 on C7 equatorial; C13 on C12 axial; C21 on C12 equatorial	0.000
2	C1-C2-C5-C6 -63°; C11-C12-C13-O14 172°; C12-C13-O14-H44 -67°; C12-C13-C15-C16 -96°; C6 on C7 equatorial; C13 on C12 axial; C21 on C12 equatorial	0.073
3	C1-C2-C5-C6 -65°; C11-C12-C13-O14 -61°; C12-C13-O14-H44 -180°; C12-C13-C15-C16 -88°; C6 on C7 equatorial; C13 on C12 axial; C21 on C12 equatorial	0.107